Relaxed molecules: computed positions (Å); atoms in the order of the SMILES, hydrogens last

# CO[C@@](O)(CP(C)C)C(C)C

{"atoms": ["C", "O", "C", "O", "C", "P", "C", "C", "C", "C", "C", "H", "H", "H", "H", "H", "H", "H", "H", "H", "H", "H", "H", "H", "H", "H", "H", "H", "H", "H"],
 "positions": [[-0.34, 2.671, 0.848], [-0.534, 1.278, 0.675], [0.531, 0.584, 0.04], [1.721, 0.741, 0.774], [0.084, -0.874, 0.046], [-0.198, -1.495, 1.765], [-1.997, -1.213, 1.962], [-0.216, -3.295, 1.403], [0.821, 1.148, -1.356], [-0.43, 1.204, -2.225], [1.94, 0.391, -2.065], [-1.062, 2.99, 1.596], [0.668, 2.886, 1.204], [-0.524, 3.221, -0.077], [1.595, 0.277, 1.611], [0.879, -1.48, -0.388], [-0.818, -1.0, -0.556], [-2.557, -1.626, 1.121], [-2.184, -0.144, 2.026], [-2.336, -1.689, 2.882], [0.786, -3.628, 1.139], [-0.899, -3.535, 0.585], [-0.531, -3.839, 2.293], [1.175, 2.168, -1.186], [-1.252, 1.707, -1.719], [-0.764, 0.201, -2.493], [-0.215, 1.736, -3.151], [2.21, 0.909, -2.984], [2.825, 0.32, -1.437], [1.623, -0.615, -2.339]]}

# CS(=O)(=O)C/C(O)=C/C1CCC1

{"atoms": ["C", "S", "O", "O", "C", "C", "O", "C", "C", "C", "C", "C", "H", "H", "H", "H", "H", "H", "H", "H", "H", "H", "H", "H", "H", "H"],
 "positions": [[1.656, -1.254, 2.523], [0.671, -2.63, 2.029], [1.462, -3.819, 2.122], [-0.586, -2.552, 2.736], [0.301, -2.319, 0.315], [-0.473, -1.054, 0.103], [-1.687, -0.975, 0.716], [-0.028, -0.072, -0.689], [-0.75, 1.192, -0.97], [-0.965, 1.612, -2.447], [-0.72, 3.076, -2.022], [0.002, 2.533, -0.77], [1.099, -0.336, 2.361], [1.856, -1.404, 3.581], [2.583, -1.262, 1.957], [1.241, -2.31, -0.232], [-0.276, -3.202, 0.029], [-1.678, -1.551, 1.495], [0.926, -0.227, -1.181], [-1.698, 1.211, -0.435], [-1.915, 1.356, -2.913], [-0.15, 1.244, -3.071], [-0.157, 3.715, -2.697], [-1.651, 3.571, -1.756], [-0.133, 3.053, 0.176], [1.068, 2.404, -0.959]]}

# C=C/C=C/C=C\C#CC

{"atoms": ["C", "C", "C", "C", "C", "C", "C", "C", "C", "H", "H", "H", "H", "H", "H", "H", "H", "H", "H"],
 "positions": [[1.396, 3.565, -1.854], [1.074, 2.339, -1.421], [0.228, 2.092, -0.274], [-0.101, 0.859, 0.162], [-0.951, 0.631, 1.305], [-1.307, -0.588, 1.766], [-0.889, -1.816, 1.183], [-0.549, -2.876, 0.708], [-0.143, -4.153, 0.135], [1.03, 4.448, -1.348], [2.029, 3.711, -2.717], [1.453, 1.468, -1.945], [-0.157, 2.96, 0.252], [0.279, -0.014, -0.357], [-1.329, 1.504, 1.823], [-1.952, -0.655, 2.631], [0.474, -4.003, -0.749], [-1.014, -4.739, -0.155], [0.43, -4.735, 0.855]]}

# OC1=CCC[C@@H]1[C@@H]1CO1

{"atoms": ["O", "C", "C", "C", "C", "C", "C", "C", "O", "H", "H", "H", "H", "H", "H", "H", "H", "H", "H"],
 "positions": [[-0.217, 0.138, 2.283], [-0.473, 0.467, 0.995], [-1.634, 0.922, 0.516], [-1.504, 1.305, -0.932], [-0.178, 0.639, -1.352], [0.618, 0.45, -0.05], [1.46, -0.796, -0.067], [0.942, -2.088, 0.374], [1.839, -1.334, 1.216], [0.621, -0.346, 2.294], [-2.52, 1.073, 1.113], [-1.451, 2.391, -1.045], [-2.337, 0.962, -1.545], [-0.393, -0.345, -1.772], [0.369, 1.21, -2.1], [1.287, 1.3, 0.13], [2.276, -0.801, -0.782], [1.369, -3.001, -0.019], [-0.075, -2.146, 0.741]]}

# O=C(O)[C@@H](NC(F)(F)F)c1ccco1

{"atoms": ["O", "C", "O", "C", "N", "C", "F", "F", "F", "C", "C", "C", "C", "O", "H", "H", "H", "H", "H", "H"],
 "positions": [[2.376, 0.258, 1.062], [1.213, 0.119, 1.32], [0.75, -0.42, 2.455], [0.075, 0.499, 0.375], [0.549, 1.415, -0.653], [0.434, 2.768, -0.321], [1.043, 3.51, -1.237], [-0.849, 3.131, -0.253], [0.967, 3.101, 0.877], [-0.508, -0.734, -0.223], [-1.745, -1.284, -0.192], [-1.666, -2.481, -0.975], [-0.386, -2.56, -1.411], [0.341, -1.502, -0.959], [1.52, -0.671, 2.981], [-0.71, 0.977, 0.955], [1.506, 1.204, -0.911], [-2.604, -0.885, 0.318], [-2.454, -3.182, -1.183], [0.145, -3.265, -2.023]]}

# Fc1ccc(-c2ccc(C3CCC3)o2)cc1

{"atoms": ["F", "C", "C", "C", "C", "C", "C", "C", "C", "C", "C", "C", "C", "O", "C", "C", "H", "H", "H", "H", "H", "H", "H", "H", "H", "H", "H", "H", "H"],
 "positions": [[-1.985, -1.276, 5.431], [-1.283, -1.004, 4.317], [-1.962, -0.775, 3.136], [-1.23, -0.491, 1.99], [0.166, -0.439, 2.027], [0.935, -0.141, 0.829], [2.269, -0.029, 0.575], [2.39, 0.279, -0.815], [1.129, 0.334, -1.315], [0.57, 0.605, -2.652], [-0.436, -0.398, -3.276], [-1.189, 0.806, -3.882], [-0.517, 1.699, -2.816], [0.229, 0.08, -0.319], [0.818, -0.678, 3.242], [0.098, -0.962, 4.392], [-3.041, -0.816, 3.121], [-1.743, -0.308, 1.059], [3.065, -0.15, 1.286], [3.297, 0.438, -1.373], [1.396, 0.789, -3.341], [-0.037, -1.156, -3.947], [-1.022, -0.875, -2.493], [-0.82, 1.04, -4.879], [-2.274, 0.767, -3.903], [-0.189, 2.695, -3.101], [-1.125, 1.76, -1.915], [1.897, -0.643, 3.289], [0.59, -1.148, 5.336]]}

# COC(=O)/C(O)=C\C(=O)Cc1cccs1

{"atoms": ["C", "O", "C", "O", "C", "O", "C", "C", "O", "C", "C", "C", "C", "C", "S", "H", "H", "H", "H", "H", "H", "H", "H", "H", "H"],
 "positions": [[-1.285, -0.331, -2.12], [-0.098, -0.543, -1.344], [0.992, 0.03, -1.819], [1.053, 0.677, -2.842], [2.204, -0.147, -0.967], [3.28, 0.49, -1.473], [2.268, -0.794, 0.2], [1.173, -1.557, 0.872], [0.818, -2.652, 0.506], [0.568, -0.898, 2.107], [-0.439, 0.141, 1.718], [-1.788, -0.033, 1.575], [-2.453, 1.135, 1.113], [-1.594, 2.177, 0.909], [0.02, 1.741, 1.283], [-1.506, 0.731, -2.175], [-1.152, -0.733, -3.121], [-2.068, -0.86, -1.589], [2.98, 0.909, -2.294], [3.208, -0.755, 0.74], [1.365, -0.456, 2.709], [0.075, -1.677, 2.686], [-2.28, -0.971, 1.792], [-3.518, 1.203, 0.951], [-1.822, 3.175, 0.581]]}

# CC#C[C@@H](O)/C=C\C(=O)c1ccco1

{"atoms": ["C", "C", "C", "C", "O", "C", "C", "C", "O", "C", "C", "C", "C", "O", "H", "H", "H", "H", "H", "H", "H", "H", "H", "H"],
 "positions": [[0.855, 2.325, 5.008], [0.349, 1.807, 3.741], [-0.093, 1.385, 2.702], [-0.58, 0.866, 1.423], [-1.786, 1.531, 1.085], [0.468, 1.054, 0.345], [0.472, 0.439, -0.847], [-0.573, -0.507, -1.281], [-1.681, -0.576, -0.758], [-0.26, -1.397, -2.398], [-1.008, -2.358, -3.012], [-0.186, -2.911, -4.032], [0.998, -2.246, -3.962], [0.977, -1.322, -2.976], [1.056, 1.513, 5.704], [1.778, 2.883, 4.858], [0.126, 2.992, 5.463], [-0.773, -0.206, 1.533], [-2.156, 0.995, 0.37], [1.272, 1.745, 0.569], [1.282, 0.62, -1.538], [-2.016, -2.621, -2.749], [-0.435, -3.695, -4.725], [1.912, -2.313, -4.523]]}